Reaction energies, calculated (gas phase, 298.15 K, machine-learned potential, ±0.7 kcal/mol)

reaction: type; ΔH (kcal/mol); Gibbs energy of reaction (kcal/mol); log10 K
COC(=O)C1COO1 + O (water) → CO (methanol) + O=C(O)C1COO1: hydrolysis of the C(=O)-O bond; 4.3; 3.5; -2.6
COC(=O)C1COO1 + ClCl (chlorine) → O=C(OCCl)C1COO1 + Cl (hydrogen chloride): chlorination of a saturated carbon; -27.3; -26.9; 19.7
CN(CN)C(=O)Cc1ccccc1 + ClCl (chlorine) → NCN(CCl)C(=O)Cc1ccccc1 + Cl (hydrogen chloride): chlorination of a saturated carbon; -31.2; -30.2; 22.1
CN(CN)C(=O)Cc1ccccc1 + C (methane) → CC(=O)N(C)CN + Cc1ccccc1 (toluene): exchange of groups with methane; 3.5; -0.2; 0.2
O=C(O)C1CN(CO)CCO1 + ClCl (chlorine) → O=C(O)C1CN(C(O)Cl)CCO1 + Cl (hydrogen chloride): chlorination of a saturated carbon; -35.7; -35.2; 25.8
O=C(O)C1CN(CO)CCO1 → OCN1CCOCC1 + O=C=O (carbon dioxide): loss of carbon dioxide; -6.1; -16.8; 12.3
Cc1ccc(C(Cl)CC(F)(F)F)cc1 + ClCl (chlorine) → Cc1ccc(C(Cl)CC(F)(F)F)c(Cl)c1 + Cl (hydrogen chloride): chlorination of the aromatic ring; -28.5; -27.7; 20.3
Cc1ccc(C(Cl)CC(F)(F)F)cc1 + ClCl (chlorine) → Cc1ccc(C(Cl)CC(F)(F)F)cc1Cl + Cl (hydrogen chloride): chlorination of the aromatic ring; -29.9; -28.5; 20.9